Conformers of CCO[C@@H]1CCc2c(CCO)ncnc2[C@H]1C(=O)c1nnco1 (computed, isolated molecules, atoms numbered as in the SMILES, hydrogens last, from a machine-learned potential, ±0.004 eV)

conformer: shape | relative energy (eV)
- 1: C1-C2-O3-C4 179°; C2-O3-C4-C5 -86°; C7-C8-C9-C10 169°; C8-C9-C10-O11 66°; C9-C10-O11-H38 -66°; hydrogen bond O11-H···N12 2.11 Å | 0.000
- 2: C1-C2-O3-C4 -179°; C2-O3-C4-C5 -85°; C7-C8-C9-C10 -175°; C8-C9-C10-O11 -65°; C9-C10-O11-H38 67°; hydrogen bond O11-H···N12 2.12 Å | 0.007
- 3: C1-C2-O3-C4 -81°; C2-O3-C4-C5 -89°; C7-C8-C9-C10 -174°; C8-C9-C10-O11 -65°; C9-C10-O11-H38 67°; hydrogen bond O11-H···N12 2.12 Å | 0.031
- 4: C1-C2-O3-C4 168°; C2-O3-C4-C5 -170°; C7-C8-C9-C10 -175°; C8-C9-C10-O11 -65°; C9-C10-O11-H38 67°; hydrogen bond O11-H···N12 2.13 Å | 0.042